Bonds broken and formed, computed (gas phase, 298.15 K, bond dissociation enthalpies in kcal/mol, ±0.5 kcal/mol)

CC(C)C(C)CN(C)C + C -> CC + CCC(C)CN(C)C
Broken: C-C in CC(C)C(C)CN(C)C 87.5, C-H in C 104.7
Formed: C-C in CC 90.0, C-H in CCC(C)CN(C)C 98.8
ΔH = 192.2 - 188.8 = 3.4 kcal/mol